One bond to hydrogen stretched or pressed, calculated positions (Å) and forces (meV/Å, ±9). Atoms in the order of the SMILES, hydrogens last

molecule                         bond     relaxed length (Å)  length (Å)  force on H, away from its neighbour (meV/Å)  energy above the relaxed shape (meV)
C/N=C(/CCN)C1CCC1                N6–H19   1.012               1.113       -3192                                        179
CC(=O)C/C=C/CC(C)=O              C9–H21   1.084               1.193       -2729                                        164
C/N=C(/Cc1ccc(N)cc1)c1ccc(F)cc1  C6–H24   1.083               1.191       -2758                                        165
C=C[C@H](Cl)N/C=C/CC(C)=O        C8–H20   1.093               1.005       3678                                         148
CC(=O)CCc1ccc([N+](=O)[O-])cc1   C14–H25  1.082               1.299       -4149                                        551
CSC(=O)/C=C/[C@H](O)c1ccccc1     C10–H22  1.082               1.299       -4134                                        548

C/N=C(/CCN)C1CCC1

26
positions, forces
C -0.762 2.454 -0.113 3 -23 21
N -1.247 1.109 0.167 20 48 -7
C -0.389 0.177 0.333 5 -3 6
C -0.880 -1.215 0.633 1 -19 -11
C -2.387 -1.347 0.744 11 161 0
N -3.012 -1.164 -0.563 261 2810 -876
C 1.100 0.381 0.234 4 5 16
C 2.100 -0.760 0.534 8 -6 10
C 2.994 -0.206 -0.596 -3 -10 12
C 1.747 0.491 -1.175 -7 4 -27
H -0.110 2.825 0.682 -3 0 -7
H -0.204 2.493 -1.050 1 3 -11
H -1.613 3.123 -0.194 -7 10 1
H -0.404 -1.546 1.562 -2 1 -1
H -0.524 -1.889 -0.152 -3 8 7
H -2.617 -2.354 1.091 -24 -29 -13
H -2.749 -0.641 1.498 8 -10 12
H -3.996 -1.393 -0.511 -21 109 -2
H -2.939 -0.085 -0.827 -241 -3062 878
H 1.383 1.263 0.815 -8 -7 -8
H 2.512 -0.822 1.539 -1 6 -5
H 1.690 -1.729 0.256 -1 -5 1
H 3.518 -0.921 -1.225 -5 4 -2
H 3.706 0.523 -0.214 7 4 -2
H 1.864 1.482 -1.607 -2 -1 1
H 1.225 -0.152 -1.885 2 3 8

CC(=O)C/C=C/CC(C)=O

22
positions, forces
C -2.523 0.182 1.665 -1 -37 -17
C -2.762 0.946 0.391 -4 5 10
O -3.769 0.817 -0.268 -8 -3 -11
C -1.645 1.878 -0.056 7 18 15
C -0.594 1.067 -0.753 21 -24 -29
C 0.609 0.808 -0.241 -26 15 17
C 1.615 -0.081 -0.888 30 -33 -6
C 1.950 -1.296 -0.037 16 -91 95
C 2.945 -2.263 -0.626 425 -1827 1590
O 1.446 -1.472 1.049 -19 29 -3
H -1.532 -0.274 1.653 -7 5 -1
H -3.289 -0.576 1.794 14 19 2
H -2.552 0.877 2.505 -1 11 20
H -1.209 2.378 0.810 -6 -3 -6
H -2.079 2.619 -0.727 3 -7 2
H -0.877 0.629 -1.705 -1 10 12
H 0.879 1.226 0.722 -5 -3 -5
H 1.263 -0.431 -1.861 -5 5 -13
H 2.554 0.448 -1.077 4 7 -6
H 3.877 -1.747 -0.856 22 -60 50
H 3.150 -3.152 0.143 -469 2029 -1763
H 2.559 -2.666 -1.563 11 -66 48

C/N=C(/Cc1ccc(N)cc1)c1ccc(F)cc1

33
positions, forces
C -3.604 -0.827 -0.137 10 -16 7
N -2.733 0.049 -0.901 3 0 7
C -1.687 0.536 -0.361 -16 1 -11
C -0.789 1.410 -1.204 -10 7 -10
C 0.539 0.742 -1.459 -93 -9 -35
C 0.602 -0.408 -2.246 -2122 -909 -1059
C 1.802 -1.072 -2.453 -73 -67 -64
C 2.984 -0.596 -1.879 14 31 21
N 4.185 -1.295 -2.040 -40 -24 -25
C 2.929 0.554 -1.092 -39 0 -3
C 1.719 1.208 -0.887 26 -46 -36
C -1.260 0.318 1.056 -20 20 13
C -1.871 1.044 2.080 21 -14 2
C -1.487 0.873 3.405 -10 7 -29
C -0.482 -0.035 3.685 14 8 23
F -0.106 -0.209 4.963 -1 -1 -9
C 0.149 -0.767 2.698 -6 -11 -6
C -0.243 -0.582 1.377 20 -22 4
H -3.224 -1.103 0.849 -5 9 -14
H -3.773 -1.730 -0.721 3 6 5
H -4.570 -0.337 -0.020 -6 3 3
H -0.623 2.359 -0.689 -1 0 1
H -1.312 1.606 -2.139 9 -1 14
H -0.396 -0.831 -2.739 2303 987 1152
H 1.829 -1.965 -3.065 5 1 1
H 5.007 -0.724 -1.942 18 13 7
H 4.226 -1.845 -2.882 4 3 12
H 3.833 0.933 -0.635 17 5 11
H 1.696 2.095 -0.268 -10 9 10
H -2.657 1.747 1.838 -11 0 3
H -1.951 1.426 4.208 -2 0 5
H 0.930 -1.465 2.963 2 1 1
H 0.245 -1.145 0.593 -6 7 0

C=C[C@H](Cl)N/C=C/CC(C)=O

23
positions, forces
C 4.109 -0.264 2.412 -44 3 2
C 2.790 -0.111 2.343 23 -15 -44
C 1.930 -0.234 1.120 -9 3 30
Cl 2.910 -0.799 -0.329 0 3 1
N 1.252 0.979 0.885 3 -17 3
C 0.199 1.058 -0.029 -8 -10 -13
C -0.364 0.039 -0.682 25 -110 0
C -1.561 0.222 -1.553 1033 -3284 -19
C -2.736 -0.660 -1.168 62 -105 43
C -4.032 -0.382 -1.886 -3 26 -21
O -2.637 -1.538 -0.341 -25 14 -18
H 4.695 -0.518 1.543 13 -5 -14
H 4.619 -0.141 3.356 11 5 16
H 2.221 0.141 3.229 -13 8 16
H 1.197 -1.028 1.246 10 7 -6
H 1.840 1.794 0.929 10 10 0
H -0.185 2.063 -0.145 -5 19 3
H 0.021 -0.966 -0.588 8 22 9
H -1.331 -0.023 -2.597 22 -73 6
H -1.867 1.179 -1.559 -1112 3506 -9
H -3.869 -0.330 -2.963 -2 -3 12
H -4.759 -1.153 -1.653 1 -1 4
H -4.417 0.589 -1.572 0 -4 -1

CC(=O)CCc1ccc([N+](=O)[O-])cc1

25
positions, forces
C 1.157 2.340 2.552 -5 -18 -15
C -0.042 1.950 1.728 -2 34 -13
O -0.467 2.655 0.840 14 -18 24
C -0.699 0.631 2.083 -10 12 -15
C -1.638 0.110 0.998 -16 9 7
C -0.886 -0.435 -0.186 -80 -117 263
C -0.621 0.359 -1.303 31 -48 -57
C 0.103 -0.142 -2.377 -3 28 0
C 0.560 -1.448 -2.317 -16 45 6
N 1.327 -1.986 -3.446 14 -35 -26
O 1.557 -1.238 -4.384 -10 1 15
O 1.690 -3.152 -3.381 -5 24 10
C 0.315 -2.267 -1.226 -18 -217 184
C -0.410 -1.748 -0.164 -690 -2144 2901
H 0.970 2.171 3.612 -2 3 2
H 1.411 3.379 2.371 3 4 2
H 1.998 1.705 2.267 -4 3 2
H 0.075 -0.102 2.321 15 -19 0
H -1.248 0.803 3.014 -10 1 2
H -2.260 -0.680 1.420 15 2 -14
H -2.293 0.919 0.682 -4 10 -3
H -0.978 1.378 -1.322 1 -1 14
H 0.316 0.459 -3.247 -2 -2 3
H 0.684 -3.281 -1.225 -7 32 -8
H -0.658 -2.501 0.865 791 2411 -3283

CSC(=O)/C=C/[C@H](O)c1ccccc1

26
positions, forces
C -3.322 -3.492 2.627 -17 7 51
S -2.411 -1.981 2.963 -2 -14 -6
C -1.289 -2.040 1.594 -8 -20 -6
O -1.302 -2.935 0.778 0 12 7
C -0.361 -0.889 1.576 -12 26 27
C 0.533 -0.764 0.594 4 -16 -25
C 1.501 0.366 0.471 0 10 43
O 1.364 1.201 1.611 -10 8 0
C 1.274 1.132 -0.815 236 -171 81
C 2.254 1.172 -1.801 3151 -1753 481
C 2.043 1.888 -2.977 187 -103 12
C 0.847 2.569 -3.167 18 -24 46
C -0.137 2.532 -2.183 -42 5 16
C 0.073 1.813 -1.014 23 44 -84
H -3.820 -3.421 1.666 -6 4 -24
H -2.643 -4.339 2.623 8 -5 -3
H -4.054 -3.600 3.423 18 4 -20
H -0.426 -0.160 2.372 0 -9 -2
H 0.567 -1.516 -0.186 1 1 -3
H 2.512 -0.059 0.437 -6 9 -21
H 1.876 1.996 1.453 1 -7 -2
H 3.374 0.540 -1.618 -3568 2009 -572
H 2.809 1.915 -3.738 7 4 -15
H 0.682 3.128 -4.077 5 -10 -1
H -1.070 3.059 -2.330 9 -3 2
H -0.690 1.778 -0.247 3 -13 18